**Calculated isomers (isolated molecules, 298.15 K)**

C3H5NO2 (±0.013 eV):

isomer      relative enthalpy (eV)
CC(=O)NC=O  0.000
COOCC#N     4.119

C5H4F6O2 (±0.02 eV):

isomer                      relative enthalpy (eV)
O/C(=C\C(F)(F)F)COC(F)(F)F  0.000
C/C(=C\OC(F)(F)F)OC(F)(F)F  0.207

C14H27NS (±0.011 eV):

isomer                                        relative enthalpy (eV)
C[C@@H]1CC[C@@H](CC[C@H](C)N[C@@H]2CCCS2)C1   0.000
C[C@@H]1CC[C@@H](CC[C@@H](C)N[C@H]2CCCS2)C1   0.006
C[C@@H]1CC[C@@H](CC[C@@H](C)N[C@@H]2CCCS2)C1  0.035
C[C@@H]1CC[C@@H](CC[C@H](C)N[C@H]2CCCS2)C1    0.040

C12H20OSi (±0.03 eV):

isomer                                   relative enthalpy (eV)
Cc1ccc(C[C@@H](O)[Si](C)(C)C)cc1         0.000
C[Si](C)(C)[C@@H](O)CCc1ccccc1           0.156
C[Si](C)(C)CCCOc1ccccc1                  0.281
CC(=O)C[C@H]1C=C[C@@H]([Si](C)(C)C)C=C1  0.670
C=C[C@@H](OC/C=C\C#CC)[Si](C)(C)C        3.220
C=C[C@@H](C#CC)OC/C=C/[Si](C)(C)C        3.344
C#CC[C@@H](C=C)OC/C=C/[Si](C)(C)C        3.351
C#CC/C=C/CO[C@@H](C=C)[Si](C)(C)C        3.509